**Dissociation curves, calculated (isolated molecules, molecules kept rigid in the shapes that they have in contact, zero with the same shapes far apart, ±0.4 kJ/mol)**

**S=CCCCl and C#C, S···C**

{"distance_angstrom": 3.43, "interaction_energy_kj_per_mol": -8.4}
{"distance_angstrom": 3.63, "interaction_energy_kj_per_mol": -12.3}
{"distance_angstrom": 3.83, "interaction_energy_kj_per_mol": -13.3}
{"distance_angstrom": 4.03, "interaction_energy_kj_per_mol": -12.7}
{"distance_angstrom": 4.23, "interaction_energy_kj_per_mol": -11.4}
{"distance_angstrom": 4.53, "interaction_energy_kj_per_mol": -9.1}
{"distance_angstrom": 4.83, "interaction_energy_kj_per_mol": -7.0}
{"distance_angstrom": 5.33, "interaction_energy_kj_per_mol": -4.4}
{"distance_angstrom": 5.83, "interaction_energy_kj_per_mol": -2.7}
{"distance_angstrom": 6.83, "interaction_energy_kj_per_mol": -1.0}
{"distance_angstrom": 7.83, "interaction_energy_kj_per_mol": -0.4}
{"distance_angstrom": 9.83, "interaction_energy_kj_per_mol": -0.1}

**CCCCCCl and F, Cl···H**

{"distance_angstrom": 1.81, "interaction_energy_kj_per_mol": -6.6}
{"distance_angstrom": 2.01, "interaction_energy_kj_per_mol": -20.6}
{"distance_angstrom": 2.21, "interaction_energy_kj_per_mol": -23.5}
{"distance_angstrom": 2.41, "interaction_energy_kj_per_mol": -21.9}
{"distance_angstrom": 2.61, "interaction_energy_kj_per_mol": -18.8}
{"distance_angstrom": 2.91, "interaction_energy_kj_per_mol": -14.0}
{"distance_angstrom": 3.21, "interaction_energy_kj_per_mol": -10.2}
{"distance_angstrom": 3.71, "interaction_energy_kj_per_mol": -6.0}
{"distance_angstrom": 4.21, "interaction_energy_kj_per_mol": -3.7}
{"distance_angstrom": 5.21, "interaction_energy_kj_per_mol": -1.6}
{"distance_angstrom": 6.21, "interaction_energy_kj_per_mol": -0.8}
{"distance_angstrom": 8.21, "interaction_energy_kj_per_mol": -0.3}